# Calculated enthalpies of isomers (isolated molecules, 298.15 K, ±1.2 kJ/mol)

## C15H25FN2O3S

| isomer | ΔH relative to the lowest isomer listed (kJ/mol) |
| --- | --- |
| C#C[C@@]1(S(C)(=O)=O)C[C@@H](O)[C@@H](CN[C@H]2[C@@H](F)[C@H]2C(C)(C)C)N1 | 23.2 |
| C#C[C@@]1(S(C)(=O)=O)C[C@@H](O)[C@@H](CN[C@@H]2[C@@H](F)[C@H]2C(C)(C)C)N1 | 7.9 |
| C#C[C@@]1(S(C)(=O)=O)C[C@@H](O)[C@@H](CN[C@H]2[C@H](F)[C@H]2C(C)(C)C)N1 | 0.0 |
| C#C[C@@]1(S(C)(=O)=O)C[C@@H](O)[C@@H](CN[C@H]2[C@H](F)[C@@H]2C(C)(C)C)N1 | 8.5 |

## C9H16FNOS2

| isomer | ΔH relative to the lowest isomer listed (kJ/mol) |
| --- | --- |
| CN[C@@H]1CSC[C@@H]2S[C@@H](OC)C[C@@]21F | 4.6 |
| CN[C@@H]1CSC[C@@H]2S[C@@H](OC)C[C@]21F | 0.0 |
| CN[C@@H]1CSC[C@@H]2S[C@H](OC)C[C@@]21F | 7.2 |
| CN[C@@H]1CSC[C@@H]2S[C@H](OC)C[C@]21F | 3.0 |